**Binding of pairs of molecules, computed (isolated molecules, best geometry found, against the relaxed molecules far apart, from a machine-learned potential, ±0.4 kJ/mol)**

{"pair": "C=CCC(F)F with hydrogen cyanide, C#N", "binding_energy_kj_per_mol": 13.9, "closest_contact": "F···H 2.18 Å"}
{"pair": "methanol, CO with thiophene, c1ccsc1", "binding_energy_kj_per_mol": 16.9, "closest_contact": "H···C 2.46 Å"}
{"pair": "C=C=CCBr with hydrogen cyanide, C#N", "binding_energy_kj_per_mol": 20.2, "closest_contact": "H···N 2.63 Å"}
{"pair": "N-methylacetamide, CNC(C)=O with acetylene, C#C", "binding_energy_kj_per_mol": 20.5, "closest_contact": "O···H 2.10 Å"}